**Conformers (calculated, isolated molecules, atoms numbered as in the SMILES, hydrogens last, from a machine-learned potential, ±0.1 kcal/mol)**

**CS(=O)(=O)/C=C(/O)Cc1ccc(F)cc1**

| conformer | shape | energy above the lowest (kcal/mol) |
| --- | --- | --- |
| 1 | C1-S2-C5-C6 -93°; C5-C6-O7-H20 0°; C5-C6-C8-C9 81°; C6-C8-C9-C10 60° | 0.00 |
| 2 | C1-S2-C5-C6 -93°; C5-C6-O7-H20 0°; C5-C6-C8-C9 78°; C6-C8-C9-C10 57° | 0.00 |
| 3 | C1-S2-C5-C6 -94°; C5-C6-O7-H20 4°; C5-C6-C8-C9 -109°; C6-C8-C9-C10 86° | 0.39 |
| 4 | C1-S2-C5-C6 -91°; C5-C6-O7-H20 165°; C5-C6-C8-C9 -121°; C6-C8-C9-C10 -103° | 0.49 |
| 5 | C1-S2-C5-C6 -94°; C5-C6-O7-H20 172°; C5-C6-C8-C9 77°; C6-C8-C9-C10 -127° | 1.83 |

**C[C@H]1C[C@](C)(/C=N/c2cccnc2)CN1**

| conformer | shape | energy above the lowest (kcal/mol) |
| --- | --- | --- |
| 1 | C3-C4-C6-N7 -124°; C6-N7-C8-C9 134° | 0.00 |
| 2 | C3-C4-C6-N7 -116°; C6-N7-C8-C9 -134° | 0.12 |
| 3 | C3-C4-C6-N7 8°; C6-N7-C8-C9 -133° | 0.45 |
| 4 | C3-C4-C6-N7 123°; C6-N7-C8-C9 137° | 0.76 |
| 5 | C3-C4-C6-N7 116°; C6-N7-C8-C9 -46° | 1.05 |